## Calculated enthalpies of isomers of C6H8BrNO3 (isolated molecules, 298.15 K, ±0.9 kJ/mol)

isomer                            enthalpy above the lowest of these (kJ/mol)
C=C[C@@H](OC/C=C\Br)[N+](=O)[O-]  0
C=C[C@@H](OC/C=C/Br)[N+](=O)[O-]  0